Heats of reaction (computed, isolated molecules, 298.15 K, ±0.8 kcal/mol):

reaction: type; ΔH (kcal/mol)
CC(=O)OCNC(=O)NCC(N)=O + methane (C) → acetamide (CC(N)=O) + CNC(=O)NCOC(C)=O: exchange of groups with methane; 5.8
CC(=O)OCNC(=O)NCC(N)=O + chlorine (ClCl) → NC(=O)CNC(=O)NCOC(=O)CCl + hydrogen chloride (Cl): chlorination of a saturated carbon; -22.1
CC(=O)OCNC(=O)NCC(N)=O + methane (C) → CCNC(=O)NCOC(C)=O + formamide (NC=O): exchange of groups with methane; 9.6
CC(=O)OCNC(=O)NCC(N)=O + water (O) → acetic acid (CC(=O)O) + NC(=O)CNC(=O)NCO: hydrolysis of the C(=O)-O bond; 2.5
CC(=O)OCNC(=O)NCCN + chlorine (ClCl) → NCCNC(=O)NCOC(=O)CCl + hydrogen chloride (Cl): chlorination of a saturated carbon; -21.6
CC(=O)OCNC(=O)NCCN + chlorine (ClCl) → CC(=O)OC(Cl)NC(=O)NCCN + hydrogen chloride (Cl): chlorination of a saturated carbon; -27.8
CC(=O)OCNC(=O)NCCN + water (O) → CC(=O)OCNC(=O)O + NCCN: hydrolysis of the C(=O)-N bond; 4.6
CC(=O)OCNC(=O)NCCN + methane (C) → ethane (CC) + NCCNC(=O)NCOC=O: exchange of groups with methane; 9.3
CC(=O)OCNC(=O)NCCc1ccccc1 + methane (C) → ethane (CC) + O=COCNC(=O)NCCc1ccccc1: exchange of groups with methane; 12.8
CC(=O)OCNC(=O)NCCc1ccccc1 + chlorine (ClCl) → O=C(NCCc1ccccc1)NCOC(=O)CCl + hydrogen chloride (Cl): chlorination of a saturated carbon; -24.3
CC(=O)OCNC(=O)NCCc1ccccc1 + water (O) → CC(=O)OCNC(=O)O + NCCc1ccccc1: hydrolysis of the C(=O)-N bond; 5.6
CC(=O)OCNC(=O)NCCc1ccccc1 + nitric acid (O[N+](=O)[O-]) → CC(=O)OCNC(=O)NCCc1ccc([N+](=O)[O-])cc1 + water (O): nitration of the aromatic ring with nitric acid; -30.6
CC(=O)OCNC(=O)NCF + methane (C) → ethane (CC) + O=COCNC(=O)NCF: exchange of groups with methane; 10.6
CC(=O)OCNC(=O)NCF + chlorine (ClCl) → CC(=O)OCNC(=O)NC(F)Cl + hydrogen chloride (Cl): chlorination of a saturated carbon; -29.0
CC(=O)OCNC(=O)NCF + chlorine (ClCl) → O=C(NCF)NCOC(=O)CCl + hydrogen chloride (Cl): chlorination of a saturated carbon; -22.0
CC(=O)OCNC(=O)NCF + water (O) → CC(=O)OCNC(=O)O + NCF: hydrolysis of the C(=O)-N bond; 0.1